Computed forces (±0.009 eV/Å), one bond to hydrogen stretched or pressed. Atoms in the order of the SMILES, hydrogens last

molecule	bond	relaxed length (Å)	length (Å)	force on H, away from its neighbour (eV/Å)	energy above the relaxed shape (eV)
COC(CCO)(CCC#N)OC	C1–H13	1.09	1.41	-4.57	1.01